Calculated bond lengths and angles (gas phase, atoms numbered as in the SMILES, hydrogens last)

C[C@@H]1CCC[C@@H]([Si](C)(C)C)CC[C@@H]1SCc1ccccc1:

bond: length (Å)
C1-C2: 1.527
C2-C3: 1.526
C3-C4: 1.529
C4-C5: 1.540
C5-C6: 1.539
C6-Si7: 1.890
Si7-C8: 1.872
Si7-C9: 1.872
Si7-C10: 1.872
C6-C11: 1.539
C11-C12: 1.539
C12-C13: 1.534
C13-S14: 1.823
S14-C15: 1.816
C15-C16: 1.502
C16:C17: 1.397
C17:C18: 1.388
C18:C19: 1.394
C19:C20: 1.388
C20:C21: 1.393
C13-C2: 1.535
C21:C16: 1.392

angle: value (degrees)
C1-C2-C3: 109.9
C1-C2-C13: 110.8
C3-C2-C13: 115.6
C2-C3-C4: 116.6
C3-C4-C5: 114.6
C4-C5-C6: 116.7
C5-C6-Si7: 110.3
C5-C6-C11: 117.0
Si7-C6-C11: 110.1
C6-Si7-C8: 110.1
C6-Si7-C9: 110.1
C6-Si7-C10: 109.9
C8-Si7-C9: 108.4
C8-Si7-C10: 109.2

C[C@@H]1CCC[C@@H]([Si](C)(C)C)CC[C@H]1SCc1ccccc1:

bond: length (Å)
C1-C2: 1.528
C2-C3: 1.539
C3-C4: 1.540
C4-C5: 1.532
C5-C6: 1.536
C6-Si7: 1.883
Si7-C8: 1.872
Si7-C9: 1.871
Si7-C10: 1.872
C6-C11: 1.545
C11-C12: 1.536
C12-C13: 1.532
C13-S14: 1.832
S14-C15: 1.820
C15-C16: 1.502
C16:C17: 1.397
C17:C18: 1.388
C18:C19: 1.394
C19:C20: 1.389
C20:C21: 1.394
C13-C2: 1.534
C21:C16: 1.393

angle: value (degrees)
C1-C2-C3: 108.9
C1-C2-C13: 111.7
C3-C2-C13: 112.7
C2-C3-C4: 115.2
C3-C4-C5: 116.0
C4-C5-C6: 117.7
C5-C6-Si7: 111.4
C5-C6-C11: 112.8
Si7-C6-C11: 111.0
C6-Si7-C8: 109.9
C6-Si7-C9: 110.2
C6-Si7-C10: 108.8
C8-Si7-C9: 109.6
C8-Si7-C10: 108.5

C[C@@H]1CCC[C@@H]([Si](C)(C)CO)[C@H]2NCN[C@H]21:

bond: length (Å)
C1-C2: 1.526
C2-C3: 1.531
C3-C4: 1.525
C4-C5: 1.525
C5-C6: 1.535
C6-Si7: 1.901
Si7-C8: 1.874
Si7-C9: 1.868
Si7-C10: 1.887
C10-O11: 1.426
C6-C12: 1.530
C12-N13: 1.477
N13-C14: 1.451
C14-N15: 1.460
N15-C16: 1.474
C16-C2: 1.532
C16-C12: 1.567

angle: value (degrees)
C1-C2-C3: 113.3
C1-C2-C16: 112.2
C3-C2-C16: 114.7
C2-C3-C4: 116.7
C3-C4-C5: 115.7
C4-C5-C6: 116.0
C5-C6-Si7: 111.3
C5-C6-C12: 115.4
Si7-C6-C12: 111.3
C6-Si7-C8: 107.8
C6-Si7-C9: 109.0
C6-Si7-C10: 113.1
C8-Si7-C9: 110.0
C8-Si7-C10: 108.4

C[C@@H]1CCC[C@H]([Si](C)(C)CO)[C@@H]2NCN[C@@H]21:

bond: length (Å)
C1-C2: 1.526
C2-C3: 1.531
C3-C4: 1.526
C4-C5: 1.527
C5-C6: 1.536
C6-Si7: 1.903
Si7-C8: 1.874
Si7-C9: 1.867
Si7-C10: 1.887
C10-O11: 1.430
C6-C12: 1.533
C12-N13: 1.476
N13-C14: 1.450
C14-N15: 1.466
N15-C16: 1.476
C16-C2: 1.531
C16-C12: 1.554

angle: value (degrees)
C1-C2-C3: 110.8
C1-C2-C16: 109.1
C3-C2-C16: 114.0
C2-C3-C4: 114.5
C3-C4-C5: 116.8
C4-C5-C6: 115.5
C5-C6-Si7: 114.2
C5-C6-C12: 114.6
Si7-C6-C12: 110.0
C6-Si7-C8: 107.3
C6-Si7-C9: 110.5
C6-Si7-C10: 111.7
C8-Si7-C9: 110.0
C8-Si7-C10: 108.3